# Enthalpies of isomers, computed (gas phase, 298.15 K)

## C8H14FNO (±0.009 eV)

| isomer | enthalpy above the lowest of these (eV) |
| --- | --- |
| NC(=O)[C@@H]1CC[C@H](CF)CC1 | 0.031 |
| NC(=O)[C@@H]1CC[C@@H](CF)CC1 | 0.000 |

## C5H10O5S (±0.02 eV)

| isomer | enthalpy above the lowest of these (eV) |
| --- | --- |
| CS(=O)(=O)CCCC(=O)OO | 2.521 |
| CO[C@](O)(CC(=O)O)[S@](C)=O | 0.653 |
| CS(=O)(=O)COCCC(=O)O | 0.463 |
| CS(=O)(=O)[C@H](CO)CC(=O)O | 0.000 |

## C17H19N3O3S (±0.015 eV)

| isomer | enthalpy above the lowest of these (eV) |
| --- | --- |
| C#C[C@]1(S(=O)(=O)c2conn2)C[C@H]1[C@@H](C)CNCc1ccccc1 | 0.182 |
| C#C[C@]1(S(=O)(=O)c2conn2)C[C@H]1[C@H](C)CNCc1ccccc1 | 0.180 |
| C#C[C@]1(S(=O)(=O)c2conn2)C[C@@H]1[C@H](C)CNCc1ccccc1 | 0.047 |
| C#C[C@]1(S(=O)(=O)c2conn2)C[C@@H]1[C@@H](C)CNCc1ccccc1 | 0.000 |

## C11H10S (±0.01 eV)

| isomer | enthalpy above the lowest of these (eV) |
| --- | --- |
| C#Cc1cccc(/C=C\CS)c1 | 0.088 |
| C#Cc1cccc(/C=C/CS)c1 | 0.000 |

## C15H22N2OS3 (±0.013 eV)

| isomer | enthalpy above the lowest of these (eV) |
| --- | --- |
| N#C[C@H]1CS[C@H]2CCC[C@H]2C[C@H]1C(=O)N[C@H]1CCSCS1 | 0.070 |
| N#C[C@H]1CS[C@H]2CCC[C@H]2C[C@@H]1C(=O)N[C@H]1CCSCS1 | 0.039 |
| N#C[C@H]1CS[C@H]2CCC[C@@H]2C[C@@H]1C(=O)N[C@H]1CCSCS1 | 0.016 |
| N#C[C@H]1CS[C@H]2CCC[C@H]2C[C@@H]1C(=O)N[C@@H]1CCSCS1 | 0.000 |

## C17H32FNO3SSi (±0.015 eV)

| isomer | enthalpy above the lowest of these (eV) |
| --- | --- |
| CN([C@H]1CCCCOS1)[C@]12OC[C@H](F)[C@@H]1OCCC[C@@H]2[Si](C)(C)C | 0.124 |
| CN([C@H]1CCCCOS1)[C@]12OC[C@H](F)[C@H]1OCCC[C@H]2[Si](C)(C)C | 0.067 |
| CN([C@H]1CCCCOS1)[C@]12OC[C@@H](F)[C@@H]1OCCC[C@@H]2[Si](C)(C)C | 0.058 |
| CN([C@H]1CCCCOS1)[C@]12OC[C@@H](F)[C@H]1OCCC[C@@H]2[Si](C)(C)C | 0.000 |

## C11H13BClFN4O2S2 (±0.014 eV)

| isomer | enthalpy above the lowest of these (eV) |
| --- | --- |
| C#CC[C@H]1[C@H](B(O)O)[C@](/N=C\c2nnns2)(SCCCl)[C@@H]1F | 0.346 |
| C#CC[C@H]1[C@H](F)[C@](/N=C\c2nnns2)(SCCCl)[C@H]1B(O)O | 0.164 |
| C#CC[C@H]1[C@H](B(O)O)[C@](/N=C/c2nnns2)(SCCCl)[C@@H]1F | 0.028 |
| C#CC[C@H]1[C@H](F)[C@](/N=C/c2nnns2)(SCCCl)[C@H]1B(O)O | 0.000 |

## C9H12O3 (±0.01 eV)

| isomer | enthalpy above the lowest of these (eV) |
| --- | --- |
| C=C[C@H]1CCC(=O)[C@H](C(=O)O)C1 | 0.028 |
| C=C[C@H]1CCC(=O)[C@@H](C(=O)O)C1 | 0.000 |